Proton affinities of C#CC(=CC(C)=O)C1CC1 (calculated, isolated molecules, 298.15 K, ±0.5 kcal/mol)

| ion formed | atom | proton affinity (kcal/mol) |
| --- | --- | --- |
| C#CC(=CC(C)=[OH+])C1CC1 | O | 210.6 |